## Computed vibrations (isolated molecules, harmonic)

### C=C[C@@H]1C[C@H](C(C)C)CCC1=O, C11H18O

Harmonic vibrations (cm^-1): 44, 60, 69, 108, 162, 176, 230, 233, 249, 280, 295, 328, 358, 407, 450, 467, 472, 555, 573, 654, 728, 773, 823, 860, 892, 919, 929, 936, 971, 984, 989, 1004, 1014, 1057, 1066, 1088, 1113, 1123, 1165, 1180, 1205, 1216, 1242, 1264, 1284, 1314, 1320, 1324, 1344, 1353, 1368, 1378, 1399, 1404, 1410, 1426, 1467, 1480, 1491, 1495, 1504, 1507, 1515, 1518, 1696, 1772, 2982, 3010, 3015, 3030, 3030, 3031, 3034, 3039, 3081, 3091, 3106, 3107, 3111, 3116, 3120, 3141, 3170, 3235
Zero-point energy: 7.310 eV
Entropy at 298.15 K (vibrations below 60 cm^-1 counted as 60): 468.1 J/(mol K)
Rotational constants (GHz): 1.347, 0.613, 0.482

### C=C[C@@H]1C[C@@H](C(F)(F)F)CCC1=O, C9H11F3O

Harmonic vibrations (cm^-1): 51, 63, 84, 130, 156, 175, 216, 258, 289, 336, 384, 415, 431, 462, 491, 559, 574, 596, 659, 685, 745, 762, 824, 876, 913, 935, 946, 983, 995, 1030, 1036, 1080, 1103, 1148, 1158, 1162, 1193, 1226, 1271, 1278, 1295, 1306, 1330, 1334, 1344, 1365, 1376, 1394, 1432, 1455, 1474, 1503, 1518, 1686, 1774, 3031, 3048, 3049, 3059, 3071, 3104, 3111, 3126, 3147, 3157, 3242
Zero-point energy: 5.171 eV
Entropy at 298.15 K (vibrations below 60 cm^-1 counted as 60): 454.1 J/(mol K)
Rotational constants (GHz): 1.282, 0.546, 0.457

### C=C[C@@H]1C[C@@H](C)CCC1=O, C9H14O

Harmonic vibrations (cm^-1): 72, 76, 128, 160, 212, 234, 294, 307, 363, 419, 430, 474, 535, 542, 668, 729, 762, 808, 855, 919, 936, 946, 960, 978, 1016, 1027, 1056, 1083, 1113, 1120, 1155, 1168, 1226, 1273, 1275, 1282, 1321, 1331, 1336, 1355, 1369, 1394, 1407, 1416, 1455, 1473, 1489, 1504, 1506, 1508, 1684, 1767, 3007, 3017, 3023, 3029, 3041, 3050, 3065, 3077, 3102, 3111, 3119, 3136, 3147, 3237
Zero-point energy: 5.770 eV
Entropy at 298.15 K (vibrations below 60 cm^-1 counted as 60): 410.1 J/(mol K)
Rotational constants (GHz): 1.929, 1.071, 0.877

### C=C[C@@H]1C[C@H](C)CCC1=O, C9H14O

Harmonic vibrations (cm^-1): 67, 74, 115, 196, 228, 237, 250, 315, 352, 393, 431, 461, 497, 570, 654, 725, 769, 837, 857, 915, 936, 944, 966, 999, 1014, 1025, 1046, 1077, 1114, 1122, 1164, 1180, 1210, 1253, 1270, 1282, 1317, 1325, 1334, 1346, 1373, 1388, 1400, 1416, 1467, 1479, 1489, 1504, 1507, 1507, 1696, 1771, 2999, 3011, 3020, 3023, 3030, 3034, 3077, 3080, 3104, 3112, 3120, 3141, 3169, 3236
Zero-point energy: 5.767 eV
Entropy at 298.15 K (vibrations below 60 cm^-1 counted as 60): 412.4 J/(mol K)
Rotational constants (GHz): 1.946, 1.011, 0.726